Geometry, computed (isolated molecules, Å, at the energy minimum)

C#CC[C@](O)(CS(C)(=O)=O)OC, C7H12O4S:

Rotational constants (GHz): 1.309, 0.573, 0.523

24
C7H12O4S
H -2.4474 -0.1684 0.3714
C 0.2833 0.9976 0.7883
O -1.5603 2.3676 -0.4549
C 2.0013 -0.3309 -0.4672
O 0.6362 1.1617 -1.6066
H -3.4427 1.0801 1.1980
H 0.9952 1.8067 0.9506
H 2.7096 0.4707 -0.2609
H 0.3302 0.3061 1.6282
C -0.2787 -1.5335 -1.8013
O -1.2640 2.6952 1.9859
C 0.5967 0.2843 -0.5266
O -0.4121 -0.6881 -0.6671
H 2.2902 -3.0266 2.0862
H -2.2712 0.1142 2.1372
C -2.4866 0.5619 1.1713
S -1.2954 1.8193 0.8534
H 2.2405 -0.7115 -1.4599
H 0.5141 -2.2674 -1.6498
H -1.2256 -2.0541 -1.9050
H -0.1611 1.7118 -1.5587
C 2.2073 -2.2577 1.3590
C 2.1243 -1.3882 0.5290
H -0.0837 -0.9509 -2.7003

C#CC[C@](O)(Cc1ccncc1)OC, C11H13NO2:

Rotational constants (GHz): 1.431, 0.392, 0.391

27
C11H13NO2
C 1.2332 -0.8738 -2.3147
C -0.9343 0.4259 0.3429
C 0.0453 0.5625 1.4709
H -1.0558 1.3742 -0.1783
C 0.8433 -0.0401 3.6568
O -0.2787 -1.8763 -0.0941
H -1.2708 -1.6986 -2.3644
N 1.9155 0.7479 3.5706
C 2.0557 1.4448 2.4378
H 2.2465 -0.5132 -2.4616
H -0.9613 -0.8150 2.7875
O 0.6906 -0.1126 -1.2468
H -2.4767 -1.2143 -1.1941
H 0.6652 -0.7187 -3.2337
H 1.2592 -1.9352 -2.0694
H -1.9048 0.1177 0.7314
C -2.1420 1.2723 -3.1992
C -0.1072 -0.1653 2.6485
C -1.5881 -0.8751 -1.7251
C -1.8973 0.2984 -2.5334
H -2.3589 2.1268 -3.7906
H 1.3411 1.9664 0.4808
C 1.1644 1.3869 1.3752
H 2.9294 2.0810 2.3796
H 0.3434 -1.7516 0.6310
C -0.4911 -0.6184 -0.6864
H 0.7341 -0.5966 4.5791

C#CC[C@](O)(OC)C(=O)OC, C7H10O4:

Rotational constants (GHz): 1.344, 1.030, 0.728

21
C7H10O4
H -2.8985 1.1928 -0.2235
C -0.5658 -1.8972 -0.3744
H 3.2791 1.2389 -0.5099
O -1.1706 1.1269 1.5887
O 1.7249 -0.0546 -0.0477
H 3.5962 -0.5157 -0.6329
C 0.9658 0.7938 0.6240
H -0.1909 -3.2732 -2.1347
H -2.5245 -0.2563 -1.2019
H -0.6428 1.9164 1.7676
H 3.5068 0.2808 0.9651
H -1.9071 -1.0893 1.0156
H -2.4398 1.3569 -1.9314
C -2.2755 0.7903 -1.0209
H -0.3009 -1.3678 1.6430
C -0.5299 0.4564 0.5510
O -0.8961 0.9400 -0.7109
C -0.8480 -1.0298 0.7632
C 3.1238 0.2664 -0.0515
C -0.3741 -2.6322 -1.3090
O 1.3679 1.7564 1.2305

C#CC[C@](O)(OC)N(C)C, C7H13NO2:

Rotational constants (GHz): 1.848, 1.055, 0.892

23
C7H13NO2
H -0.2815 -0.3008 -2.0365
H -1.5985 -2.0603 0.1504
H -0.2079 -3.1140 0.4321
C -0.5460 -2.2049 -0.0628
C 0.3324 1.1288 2.1759
C -0.6989 1.7391 -1.8521
C -0.2309 0.2181 0.0557
H 2.2102 -0.4393 0.5973
H -1.9476 1.0477 -0.0681
N 0.2287 -1.0917 0.4576
C 0.0303 0.5495 -1.4295
H -0.4163 -2.3486 -1.1456
H 1.9651 -2.1817 0.7741
H 0.8060 2.0246 2.5653
H -0.7158 1.1073 2.4682
H -1.9093 3.5671 -2.4298
H 1.0993 0.6997 -1.5687
O -1.5987 0.2451 0.3355
H 1.8945 -1.4467 -0.8311
O 0.4643 1.2066 0.7618
C 1.6486 -1.2936 0.2294
H 0.8286 0.2430 2.5704
C -1.3566 2.7050 -2.1497

C#CC[C@](O)(OC)[N+](=O)[O-], C5H7NO4:

Rotational constants (GHz): 2.067, 1.138, 0.992

17
C5H7NO4
C 2.4003 -0.9395 -2.1162
H 3.2824 -0.7773 -2.6843
C 0.1798 -1.3288 -0.7026
C -1.7117 0.6100 1.7591
C -0.0833 -0.1723 0.2501
H -0.6825 -1.4339 -1.3576
C 1.4000 -1.1372 -1.4764
H -1.7864 1.5917 1.2879
O 0.6750 2.0143 -0.3908
H 1.3647 0.8479 0.9249
H 0.2533 -2.2191 -0.0797
O -1.3089 -0.3746 0.8073
H -2.6925 0.3015 2.1010
H -1.0154 0.6487 2.5922
O 0.9092 0.0266 1.1665
N -0.1541 1.1435 -0.6239
O -1.0298 1.1983 -1.4577